## Electron affinities of radicals, computed (isolated molecules, 298.15 K, ±0.4 kcal/mol)

radical,anion,electron affinity (kcal/mol)
C=CCC(=N[O])OC,C=CCC(=N[O-])OC,38.7
C#CC(C)[CH]C=O,C#CC(C)[CH-]C=O,46.9
[C]#CC(C)CC=O,[C-]#CC(C)CC=O,74.2